Effects of one substituent (calculated, isolated molecules, 298.15 K, ±0.02 eV)

Bond dissociation enthalpy

substituent	molecule	product	bond dissociation enthalpy (eV)
4-aminophenyl	Nc1ccc(CC(=O)Oc2ccccc2)cc1	Nc1ccc(CC(=O)Oc2c[c]ccc2)cc1 + [H]	4.892
cyclobutyl	O=C(CC1CCC1)Oc1ccccc1	O=C(CC1CCC1)Oc1c[c]ccc1 + [H]	4.894
phenyl	O=C(Cc1ccccc1)Oc1ccccc1	O=C(Cc1ccccc1)Oc1c[c]ccc1 + [H]	4.896
formyl	O=CCC(=O)Oc1ccccc1	O=CCC(=O)Oc1c[c]ccc1 + [H]	4.900
fluoromethyl	O=C(CCF)Oc1ccccc1	O=C(CCF)Oc1c[c]ccc1 + [H]	4.900
chloromethyl	O=C(CCCl)Oc1ccccc1	O=C(CCCl)Oc1c[c]ccc1 + [H]	4.901
hydroxymethyl	O=C(CCO)Oc1ccccc1	O=C(CCO)Oc1c[c]ccc1 + [H]	4.901
hydroxy	O=C(CO)Oc1ccccc1	O=C(CO)Oc1c[c]ccc1 + [H]	4.906

substituent	molecule	product	bond dissociation enthalpy (eV)
dimethylphosphino	COc1cccc(P(C)C)c1	COc1[c]c(P(C)C)ccc1 + [H]	4.820
H	COc1ccccc1	COc1[c]cccc1 + [H]	4.879
cyclopropyl	COc1cccc(C2CC2)c1	COc1[c]c(C2CC2)ccc1 + [H]	4.891
fluoromethyl	COc1cccc(CF)c1	COc1[c]c(CF)ccc1 + [H]	4.899
methoxy	COc1cccc(OC)c1	COc1[c]c(OC)ccc1 + [H]	4.909
chloro	COc1cccc(Cl)c1	COc1[c]c(Cl)ccc1 + [H]	4.962
cyano	COc1cccc(C#N)c1	COc1[c]c(C#N)ccc1 + [H]	4.965
nitro	COc1cccc([N+](=O)[O-])c1	COc1[c]c([N+](=O)[O-])ccc1 + [H]	5.011

Imine formation with methylamine with CN

substituent	molecule	product	reaction enthalpy (eV)
phenoxy	C=CCC(=O)C(O)Oc1ccccc1	C=CCC(=NC)C(O)Oc1ccccc1 + O	-0.154
carboxy	C=CCC(=O)C(O)C(=O)O	C=CCC(=NC)C(O)C(=O)O + O	-0.134
dimethylamino	C=CCC(=O)C(O)N(C)C	C=CCC(=NC)C(O)N(C)C + O	-0.113
4-methoxyphenyl	C=CCC(=O)C(O)c1ccc(OC)cc1	C=CCC(=NC)C(O)c1ccc(OC)cc1 + O	-0.093
propargyl	C#CCC(O)C(=O)CC=C	C#CCC(O)C(CC=C)=NC + O	-0.085
H	C=CCC(=O)CO	C=CCC(CO)=NC + O	-0.084
4-chlorophenyl	C=CCC(=O)C(O)c1ccc(Cl)cc1	C=CCC(=NC)C(O)c1ccc(Cl)cc1 + O	0.037